## Isomers, computed (isolated molecules, 298.15 K)

### C7H15NO2Si (±0.5 kcal/mol)

isomer                             ΔH relative to the lowest isomer listed (kcal/mol)
C[Si](C)(C)C[C@@H](O)[C@@H](O)C#N  0.0
C[Si](C)(C)C(=O)/C=C\[C@@H](N)O    12.4
CC(=O)C/C(=N\O)[Si](C)(C)C         25.2

### C16H30N2S (±0.3 kcal/mol)

isomer                                      ΔH relative to the lowest isomer listed (kcal/mol)
CN(C1CCCCCC1)[C@@H]1CC[C@H]2NCSC[C@@H]2C1   0.0
CN(C1CCCCCC1)[C@@H]1CC[C@@H]2NCSC[C@@H]2C1  1.6
CN(C1CCCCCC1)[C@@H]1CC[C@H]2NCSC[C@H]2C1    3.7
CN(C1CCCCCC1)[C@@H]1CC[C@@H]2NCSC[C@H]2C1   5.2

### C8H10O3 (±0.2 kcal/mol)

isomer                  ΔH relative to the lowest isomer listed (kcal/mol)
O=CCC(=O)/C=C(\O)C1CC1  0.0
O=CCC(=O)/C=C(/O)C1CC1  10.7

### C8H20N6 (±0.2 kcal/mol)

isomer                             ΔH relative to the lowest isomer listed (kcal/mol)
NN[C@@H]1CCN[C@@H]2CCNCN[C@H]2N1   0.0
NN[C@@H]1CCN[C@@H]2CCNCN[C@@H]2N1  0.0
NN[C@@H]1CCN[C@H]2CCNCN[C@H]2N1    1.2
NN[C@@H]1CCN[C@H]2CCNCN[C@@H]2N1   1.4

### C16H24ClN5O2 (±0.3 kcal/mol)

isomer                                          ΔH relative to the lowest isomer listed (kcal/mol)
O=C(N[C@@H]1CCCc2nnccc21)OC[C@H](Cl)C1CNCCNC1   0.0
O=C(N[C@@H]1CCCc2nnccc21)OC[C@@H](Cl)C1CNCCNC1  0.6

### C9H10F3NO3S (±0.7 kcal/mol)

isomer                           ΔH relative to the lowest isomer listed (kcal/mol)
O=S(=O)(NCC(F)(F)F)c1cccc(CO)c1  0.0
O=S(=O)(NCCO)c1cccc(C(F)(F)F)c1  0.0
COc1cccc(S(=O)(=O)NCC(F)(F)F)c1  5.7
COCNS(=O)(=O)c1cccc(C(F)(F)F)c1  7.5

### C15H11Cl (±0.7 kcal/mol)

isomer                           ΔH relative to the lowest isomer listed (kcal/mol)
CC#Cc1ccc(-c2ccc(Cl)cc2)cc1      0.0
C#Cc1cccc(Cc2ccc(Cl)cc2)c1       6.5
C#C[C@@H](c1ccccc1)c1ccc(Cl)cc1  11.0

### C14H25N4O2P (±0.3 kcal/mol)

isomer                                               ΔH relative to the lowest isomer listed (kcal/mol)
CC[C@@H]1CC[C@@H](C)[C@H](NC(=O)Nc2noc(P(C)C)n2)C1   0.0
CC[C@@H]1CC[C@@H](C)[C@@H](NC(=O)Nc2noc(P(C)C)n2)C1  0.5
CC[C@@H]1CC[C@H](C)[C@H](NC(=O)Nc2noc(P(C)C)n2)C1    2.7
CC[C@@H]1CC[C@H](C)[C@@H](NC(=O)Nc2noc(P(C)C)n2)C1   3.0